# Calculated effects of one substituent (isolated molecules, 298.15 K, from a machine-learned potential, ±2 kJ/mol)

## Oxidation of the sulfur atom with hydrogen peroxide with OO

substituent,molecule,product,reaction enthalpy (kJ/mol)
nitro,N#CCSC[N+](=O)[O-],N#CCS(=O)C[N+](=O)[O-] + O,-192.1
tert-butyl,CC(C)(C)CSCC#N,CC(C)(C)CS(=O)CC#N + O,-211.7
methoxy,COCSCC#N,COCS(=O)CC#N + O,-195.2
fluoro,N#CCSCF,N#CCS(=O)CF + O,-191.9
chloro,N#CCSCCl,N#CCS(=O)CCl + O,-201.9
amino,N#CCSCN,N#CCS(=O)CN + O,-214.0
phenyl,N#CCSCc1ccccc1,N#CCS(=O)Cc1ccccc1 + O,-215.1
isopropyl,CC(C)CSCC#N,CC(C)CS(=O)CC#N + O,-212.9

## Proton affinity

substituent,molecule,product,proton affinity (kJ/mol)
hydroxy,OCC(S)CO,OCC(S)C[OH2+],832.7
H,CC(S)CO,CC(S)C[OH2+],800.3
mercapto,OCC(S)CS,[OH2+]CC(S)CS,802.7
isopropyl,CC(C)CC(S)CO,CC(C)CC(S)C[OH2+],812.2
4-methoxyphenyl,COc1ccc(CC(S)CO)cc1,COc1ccc(CC(S)C[OH2+])cc1,849.6
trifluoromethyl,OCC(S)CC(F)(F)F,[OH2+]CC(S)CC(F)(F)F,773.8

substituent,molecule,product,proton affinity (kJ/mol)
bromo,CC(C)(C)c1cnccc1Br,CC(C)(C)c1c[nH+]ccc1Br,941.5
cyano,CC(C)(C)c1cnccc1C#N,CC(C)(C)c1c[nH+]ccc1C#N,909.1
formyl,CC(C)(C)c1cnccc1C=O,CC(C)(C)c1c[nH+]ccc1C=O,934.3
methylthio,CSc1ccncc1C(C)(C)C,CSc1cc[nH+]cc1C(C)(C)C,984.8
acetyl,CC(=O)c1ccncc1C(C)(C)C,CC(=O)c1cc[nH+]cc1C(C)(C)C,945.0
mercapto,CC(C)(C)c1cnccc1S,CC(C)(C)c1c[nH+]ccc1S,963.3
nitro,CC(C)(C)c1cnccc1[N+](=O)[O-],CC(C)(C)c1c[nH+]ccc1[N+](=O)[O-],906.9
methyl,Cc1ccncc1C(C)(C)C,Cc1cc[nH+]cc1C(C)(C)C,969.8